## Computed conformers (gas phase, atoms numbered as in the SMILES, hydrogens last, from a machine-learned potential, ±0.4 kJ/mol)

### Cc1nnc(N(O)[C@@](C)(CC(C)C)[C@H](/C=C(/N)Cl)CN)s1

| conformer | shape | relative energy (kJ/mol) |
| --- | --- | --- |
| 1 | N4-C5-N6-O7 158°; C5-N6-O7-H25 -72°; C5-N6-C8-C9 179°; N6-C8-C10-C11 -67°; C8-C10-C11-C12 66°; hydrogen bond O7-H···N20 1.76 Å | 0.0 |
| 2 | N4-C5-N6-O7 -167°; C5-N6-O7-H25 88°; C5-N6-C8-C9 38°; N6-C8-C10-C11 -73°; C8-C10-C11-C12 62°; hydrogen bond O7-H···N20 1.72 Å | 0.5 |
| 3 | N4-C5-N6-O7 178°; C5-N6-O7-H25 116°; C5-N6-C8-C9 -180°; N6-C8-C10-C11 -71°; C8-C10-C11-C12 66° | 17.5 |
| 4 | N4-C5-N6-O7 7°; C5-N6-O7-H25 1°; C5-N6-C8-C9 72°; N6-C8-C10-C11 -53°; C8-C10-C11-C12 139°; hydrogen bond O7-H···N4 1.85 Å | 24.5 |
| 5 | N4-C5-N6-O7 -10°; C5-N6-O7-H25 11°; C5-N6-C8-C9 173°; N6-C8-C10-C11 -65°; C8-C10-C11-C12 -79°; hydrogen bond O7-H···N4 1.83 Å | 38.4 |

### C/N=C(/CC#N)OC

| conformer | shape | relative energy (kJ/mol) |
| --- | --- | --- |
| 1 | N2-C3-C4-C5 111°; N2-C3-O7-C8 176° | 0.0 |
| 2 | N2-C3-C4-C5 0°; N2-C3-O7-C8 179° | 7.9 |
| 3 | N2-C3-C4-C5 119°; N2-C3-O7-C8 -54° | 8.2 |
| 4 | N2-C3-C4-C5 120°; N2-C3-O7-C8 41° | 14.0 |

16
C/N=C(/CC#N)OC conformer 1, 0.0 kJ/mol
C 0.479 1.556 -1.972
N 0.931 0.308 -1.374
C 0.272 -0.118 -0.384
C 0.701 -1.408 0.277
C 1.249 -1.195 1.618
N 1.668 -1.018 2.680
O -0.800 0.555 0.101
C -1.572 -0.001 1.163
H 0.457 2.362 -1.238
H 1.159 1.824 -2.775
H -0.528 1.453 -2.378
H 1.469 -1.841 -0.356
H -0.126 -2.114 0.353
H -2.367 0.713 1.345
H -2.012 -0.955 0.873
H -0.980 -0.120 2.068

16
C/N=C(/CC#N)OC conformer 2, 7.9 kJ/mol
C 0.722 0.188 2.339
N 1.149 0.097 0.951
C 0.250 0.009 0.074
C 0.601 -0.091 -1.391
C 2.042 -0.077 -1.622
N 3.165 -0.073 -1.891
O -1.071 -0.002 0.402
C -2.058 -0.088 -0.619
H 0.139 -0.687 2.630
H 1.602 0.254 2.969
H 0.099 1.068 2.503
H 0.157 0.737 -1.945
H 0.194 -1.009 -1.817
H -3.012 -0.079 -0.104
H -2.011 0.766 -1.293
H -1.969 -1.014 -1.185

16
C/N=C(/CC#N)OC conformer 3, 8.2 kJ/mol
C 1.368 -1.395 0.924
N 1.384 -0.261 0.013
C 0.398 0.523 -0.028
C 0.462 1.778 -0.862
C -0.580 1.765 -1.890
N -1.408 1.723 -2.695
O -0.788 0.446 0.640
C -1.527 -0.774 0.521
H 2.395 -1.643 1.171
H 0.923 -2.266 0.443
H 0.823 -1.185 1.845
H 1.441 1.853 -1.324
H 0.299 2.643 -0.218
H -2.576 -0.493 0.525
H -1.322 -1.443 1.353
H -1.290 -1.271 -0.419

16
C/N=C(/CC#N)OC conformer 4, 14.0 kJ/mol
C 1.839 0.645 0.768
N 0.412 0.706 1.042
C -0.436 0.218 0.246
C -1.907 0.461 0.493
C -2.533 1.154 -0.634
N -3.033 1.714 -1.513
O -0.265 -0.511 -0.889
C 0.745 -1.522 -0.910
H 2.069 0.664 -0.297
H 2.300 1.511 1.235
H 2.287 -0.244 1.212
H -2.013 1.064 1.390
H -2.420 -0.490 0.634
H 0.333 -2.346 -1.485
H 1.650 -1.163 -1.391
H 0.972 -1.860 0.098

### C[C@@H]1CC[C@@H](NCc2ccccc2)C1

| conformer | shape | relative energy (kJ/mol) |
| --- | --- | --- |
| 1 | C4-C5-N6-C7 -170°; C5-N6-C7-C8 173°; N6-C7-C8-C9 64° | 0.0 |
| 2 | C4-C5-N6-C7 -172°; C5-N6-C7-C8 -89°; N6-C7-C8-C9 -42° | 0.1 |
| 3 | C4-C5-N6-C7 -77°; C5-N6-C7-C8 -61°; N6-C7-C8-C9 100° | 0.9 |
| 4 | C4-C5-N6-C7 -176°; C5-N6-C7-C8 59°; N6-C7-C8-C9 -102° | 1.2 |
| 5 | C4-C5-N6-C7 -173°; C5-N6-C7-C8 174°; N6-C7-C8-C9 63° | 1.7 |

### C[C@@H]1CC[C@H](NCc2ccccc2)C1

| conformer | shape | relative energy (kJ/mol) |
| --- | --- | --- |
| 1 | C4-C5-N6-C7 174°; C5-N6-C7-C8 -180°; N6-C7-C8-C9 -38° | 0.0 |
| 2 | C4-C5-N6-C7 70°; C5-N6-C7-C8 176°; N6-C7-C8-C9 52° | 1.0 |
| 3 | C4-C5-N6-C7 169°; C5-N6-C7-C8 -174°; N6-C7-C8-C9 116° | 1.0 |
| 4 | C4-C5-N6-C7 175°; C5-N6-C7-C8 -55°; N6-C7-C8-C9 110° | 1.5 |
| 5 | C4-C5-N6-C7 160°; C5-N6-C7-C8 77°; N6-C7-C8-C9 -132° | 1.8 |

### CC(C)C[P@@](C)C(F)(F)Oc1ccsn1

| conformer | shape | relative energy (kJ/mol) |
| --- | --- | --- |
| 1 | C1-C2-C4-P5 -61°; C2-C4-P5-C6 -178°; C4-P5-C7-F8 -164°; P5-C7-O10-C11 50°; C7-O10-C11-C12 45° | 0.0 |
| 2 | C1-C2-C4-P5 -59°; C2-C4-P5-C6 100°; C4-P5-C7-F8 73°; P5-C7-O10-C11 177°; C7-O10-C11-C12 6° | 3.2 |
| 3 | C1-C2-C4-P5 67°; C2-C4-P5-C6 82°; C4-P5-C7-F8 -48°; P5-C7-O10-C11 179°; C7-O10-C11-C12 9° | 3.5 |
| 4 | C1-C2-C4-P5 67°; C2-C4-P5-C6 99°; C4-P5-C7-F8 72°; P5-C7-O10-C11 -180°; C7-O10-C11-C12 -1° | 5.1 |
| 5 | C1-C2-C4-P5 66°; C2-C4-P5-C6 81°; C4-P5-C7-F8 -53°; P5-C7-O10-C11 -60°; C7-O10-C11-C12 167° | 7.0 |

### N#CC(=O)CC(=O)CO

| conformer | shape | relative energy (kJ/mol) |
| --- | --- | --- |
| 1 | C2-C3-C5-C6 -68°; C3-C5-C6-O7 -12°; C5-C6-C8-O9 175°; C6-C8-O9-H14 7°; hydrogen bond O9-H···O7 2.07 Å | 0.0 |
| 2 | C2-C3-C5-C6 -174°; C3-C5-C6-O7 96°; C5-C6-C8-O9 178°; C6-C8-O9-H14 -1°; hydrogen bond O9-H···O7 2.07 Å | 1.2 |
| 3 | C2-C3-C5-C6 166°; C3-C5-C6-O7 -109°; C5-C6-C8-O9 -6°; C6-C8-O9-H14 -79°; hydrogen bond O9-H···O4 2.25 Å | 2.1 |
| 4 | C2-C3-C5-C6 -156°; C3-C5-C6-O7 -124°; C5-C6-C8-O9 17°; C6-C8-O9-H14 -164° | 3.3 |

14
N#CC(=O)CC(=O)CO conformer 1, 0.0 kJ/mol
N 1.583 2.934 -0.888
C 0.719 2.221 -1.177
C -0.422 1.332 -1.474
O -0.930 1.330 -2.563
C -0.883 0.483 -0.319
C 0.167 -0.550 0.042
O 1.109 -0.780 -0.681
C -0.009 -1.295 1.341
O 0.952 -2.292 1.495
H -1.801 -0.027 -0.610
H -1.095 1.111 0.549
H -1.015 -1.724 1.366
H 0.047 -0.558 2.152
H 1.578 -2.184 0.767

14
N#CC(=O)CC(=O)CO conformer 2, 1.2 kJ/mol
N -2.004 3.492 -0.810
C -1.349 2.658 -0.348
C -0.534 1.553 0.196
O 0.317 1.767 1.017
C -0.864 0.197 -0.377
C -0.086 -0.895 0.329
O -0.570 -1.518 1.244
C 1.315 -1.176 -0.144
O 1.924 -2.175 0.613
H -0.640 0.228 -1.446
H -1.933 0.017 -0.263
H 1.882 -0.241 -0.094
H 1.261 -1.469 -1.199
H 1.280 -2.438 1.282

14
N#CC(=O)CC(=O)CO conformer 3, 2.1 kJ/mol
N -2.323 -2.980 1.084
C -1.814 -2.055 0.610
C -1.121 -0.889 0.029
O -1.752 -0.035 -0.542
C 0.368 -0.880 0.227
C 1.054 0.145 -0.663
O 1.724 -0.205 -1.603
C 0.901 1.616 -0.318
O 0.012 1.874 0.742
H 0.547 -0.658 1.282
H 0.769 -1.869 0.005
H 0.631 2.142 -1.235
H 1.885 1.972 -0.012
H -0.881 1.820 0.394

14
N#CC(=O)CC(=O)CO conformer 4, 3.3 kJ/mol
N -0.794 3.466 0.985
C -0.255 2.447 0.884
C 0.436 1.153 0.715
O 0.868 0.567 1.674
C 0.579 0.674 -0.704
C 0.742 -0.834 -0.747
O 1.685 -1.367 -1.274
C -0.350 -1.648 -0.084
O -1.484 -0.820 0.102
H 1.461 1.137 -1.146
H -0.300 0.973 -1.274
H 0.052 -2.005 0.866
H -0.565 -2.505 -0.724
H -2.077 -1.239 0.726